Tautomeric equilibria, computed (gas phase, 298.15 K, from a machine-learned potential, ±0.5 kcal/mol):

| tautomer A | tautomer B | ΔH (A to B) (kcal/mol) | ΔG (A to B) (kcal/mol) | B at equilibrium (%) |
| --- | --- | --- | --- | --- |
| C#CCC1CCC(COC)C1=O | C#CCC1CCC(COC)=C1O | 8.2 | 8.1 | <1 |
| C#CCC1CCC(COC)C1=O | C#CCC1=C(O)C(COC)CC1 | 8.3 | 8.4 | <1 |